**Calculated enthalpies of homolysis of C#Cc1cc(C(C)(C)C)nc(C=O)n1 (isolated molecules, 298.15 K, machine-learned potential, ±0.03 eV)**

bond,radicals formed,enthalpy of homolysis (eV)
C-H,[C]#Cc1cc(C(C)(C)C)nc(C=O)n1 + hydrogen atom ([H]),5.809
C-C,[C]#C + CC(C)(C)c1c[c]nc(C=O)n1,5.753
C-H,C#Cc1[c]c(C(C)(C)C)nc(C=O)n1 + hydrogen atom ([H]),4.952
C-H,C#Cc1cc(C([CH2])(C)C)nc(C=O)n1 + hydrogen atom ([H]),4.444
C-C,C#Cc1c[c]nc(C=O)n1 + tert-butyl radical (C[C](C)C),4.260
C-H,C#Cc1cc(C(C)(C)C)nc([C]=O)n1 + hydrogen atom ([H]),3.978
C-C,C#Cc1cc(C(C)(C)C)n[c]n1 + formyl radical ([CH]=O),3.961
C-C,C#Cc1cc([C](C)C)nc(C=O)n1 + methyl radical ([CH3]),3.293